Geometry, calculated (isolated molecules, Å, at the energy minimum)

CCc1cccc(C2CC2)c1, C11H14

25
CCc1cccc(C2CC2)c1 C11H14
H 2.91 2.18 0.07
H 2.81 0.29 1.65
C -2.46 0.60 -1.76
H -0.85 1.80 -2.69
H 0.03 -2.03 3.80
H -2.67 0.21 -0.78
C 1.09 1.65 -0.94
H -0.83 -1.03 -0.16
H 1.15 2.47 -1.63
H -0.94 -0.94 2.81
C 0.88 -1.62 1.85
C -0.01 -0.31 -0.11
H 1.88 -1.93 2.14
C 0.08 -1.22 3.09
H 0.54 -0.36 3.57
C -1.67 -0.25 -2.71
H 0.41 -2.48 1.37
C 0.03 0.75 -1.02
C 0.98 -0.49 0.85
H -1.36 -1.22 -2.37
C 2.09 1.48 0.02
C -1.02 0.94 -2.05
H -3.22 1.25 -2.17
H -1.90 -0.18 -3.76
C 2.03 0.42 0.91

Rotational constants (GHz): 1.745, 0.758, 0.577

CCc1cccc(CO)c1, C9H12O

22
CCc1cccc(CO)c1 C9H12O
C 0.48 0.93 -1.41
H -3.75 0.35 -1.61
H 2.89 1.00 0.98
C 1.10 -0.19 1.07
C -0.40 0.01 -0.84
C 1.97 0.73 0.47
H 0.25 1.36 -2.38
H -0.74 -1.26 0.86
H 2.34 1.99 -1.23
O 1.43 -2.22 2.36
C 1.66 1.28 -0.77
H 2.38 -0.41 2.76
H -2.57 1.64 -1.36
H -1.56 -0.30 -2.60
H 2.02 -2.49 1.65
C -2.82 0.61 -1.11
H -1.97 -1.36 -1.26
H -2.99 0.57 -0.03
H 0.66 -0.54 3.13
C -1.70 -0.34 -1.51
C -0.08 -0.54 0.40
C 1.42 -0.80 2.40

Rotational constants (GHz): 2.126, 0.873, 0.673

CCc1cccc(C[S@](C)=O)c1, C10H14OS

26
CCc1cccc(C[S@](C)=O)c1 C10H14OS
H 0.17 -2.84 -2.46
O -1.19 0.44 -2.67
H 0.84 -1.29 -1.83
C -1.87 -1.47 -0.92
H 0.66 2.52 2.53
H 0.82 2.78 -0.51
C 1.21 2.96 0.49
H 1.65 0.29 2.71
C 0.12 0.85 1.31
C -0.08 -1.89 0.79
H -0.70 2.80 1.47
C -0.80 0.37 0.39
C 0.94 -0.06 1.98
H -2.85 -1.00 -0.82
S -1.39 -1.03 -2.63
H 2.20 2.51 0.55
C 0.25 -1.76 -2.61
C -0.91 -0.99 0.12
C 0.28 2.33 1.53
H -0.17 -2.95 0.59
H 1.30 4.03 0.64
H -2.00 -2.55 -0.90
H 1.47 -2.13 2.25
H 0.68 -1.55 -3.59
C 0.83 -1.43 1.72
H -1.44 1.07 -0.15

Rotational constants (GHz): 1.226, 0.566, 0.451